Reaction thermochemistry, calculated (gas phase, 298.15 K, from a machine-learned potential, ±3 kJ/mol):

reaction	type	heat of reaction (kJ/mol)	ΔG (kJ/mol)	log10 K
CSc1c[nH]c(-c2ccccc2)n1 + ClCl ⇌ CSc1c[nH]c(-c2cccc(Cl)c2)n1 + Cl	chlorination of the aromatic ring	-121.7	-119.3	20.9
CC(=O)OC1CCCC1Cl ⇌ CC(=O)OC1C=CCC1 + Cl	loss of hydrogen chloride	58.2	13.3	-2.3
COCC=C[N+](=O)[O-] + ClCl ⇌ COC(Cl)C=C[N+](=O)[O-] + Cl	chlorination of a saturated carbon	-131.5	-128.3	22.5
CCC1CC(NN)CCN1 + ClCl ⇌ CCC1CC(NN)CC(Cl)N1 + Cl	chlorination of a saturated carbon	-131.3	-129.0	22.6
CC(=O)Oc1ccc(S(C)(=O)=O)nc1 + O[N+](=O)[O-] ⇌ CC(=O)Oc1ccc(S(C)(=O)=O)nc1[N+](=O)[O-] + O	nitration of the aromatic ring with nitric acid	-102.3	-93.5	16.4
Cc1cc(C2CO2)[nH]n1 + O ⇌ Cc1cc(C(O)CO)[nH]n1	opening of the epoxide with water	-98.1	-52.4	9.2